# Computed bond dissociation enthalpy by substituent (isolated molecules, 298.15 K, ±0.6 kcal/mol)

substituent: molecule | product | bond dissociation enthalpy (kcal/mol)
4-methoxyphenyl: COc1ccc([SiH2]CB(O)O)cc1 | COc1ccc([SiH]CB(O)O)cc1 + [H] | 91.1
tert-butyl: CC(C)(C)[SiH2]CB(O)O | CC(C)(C)[SiH]CB(O)O + [H] | 92.9
H: OB(O)C[SiH3] | OB(O)C[SiH2] + [H] | 92.0
acetyl: CC(=O)[SiH2]CB(O)O | CC(=O)[SiH]CB(O)O + [H] | 89.8
methylsulfonyl: CS(=O)(=O)[SiH2]CB(O)O | CS(=O)(=O)[SiH]CB(O)O + [H] | 91.5
benzyl: OB(O)C[SiH2]Cc1ccccc1 | OB(O)C[SiH]Cc1ccccc1 + [H] | 93.4
trifluoromethoxy: OB(O)C[SiH2]OC(F)(F)F | OB(O)C[SiH]OC(F)(F)F + [H] | 94.2

ethynyl: C#CC(NC(=O)c1ccccc1)C(=O)OC | C#C[C](NC(=O)c1ccccc1)C(=O)OC + [H] | 77.5
formyl: COC(=O)C(C=O)NC(=O)c1ccccc1 | COC(=O)[C](C=O)NC(=O)c1ccccc1 + [H] | 81.1
methyl: COC(=O)C(C)NC(=O)c1ccccc1 | COC(=O)[C](C)NC(=O)c1ccccc1 + [H] | 83.9
methoxy: COC(=O)C(NC(=O)c1ccccc1)OC | CO[C](NC(=O)c1ccccc1)C(=O)OC + [H] | 88.0
acetamido: COC(=O)C(NC(C)=O)NC(=O)c1ccccc1 | COC(=O)[C](NC(C)=O)NC(=O)c1ccccc1 + [H] | 85.1
ethyl: CCC(NC(=O)c1ccccc1)C(=O)OC | CC[C](NC(=O)c1ccccc1)C(=O)OC + [H] | 84.6
carboxy: COC(=O)C(NC(=O)c1ccccc1)C(=O)O | COC(=O)[C](NC(=O)c1ccccc1)C(=O)O + [H] | 88.8
vinyl: C=CC(NC(=O)c1ccccc1)C(=O)OC | C=C[C](NC(=O)c1ccccc1)C(=O)OC + [H] | 80.7
bromo: COC(=O)C(Br)NC(=O)c1ccccc1 | COC(=O)[C](Br)NC(=O)c1ccccc1 + [H] | 91.0
fluoro: COC(=O)C(F)NC(=O)c1ccccc1 | COC(=O)[C](F)NC(=O)c1ccccc1 + [H] | 92.7
H: COC(=O)CNC(=O)c1ccccc1 | COC(=O)[CH]NC(=O)c1ccccc1 + [H] | 83.9
amino: COC(=O)C(N)NC(=O)c1ccccc1 | COC(=O)[C](N)NC(=O)c1ccccc1 + [H] | 75.0
hydroxymethyl: COC(=O)C(CO)NC(=O)c1ccccc1 | COC(=O)[C](CO)NC(=O)c1ccccc1 + [H] | 83.7
hydroxy: COC(=O)C(O)NC(=O)c1ccccc1 | COC(=O)[C](O)NC(=O)c1ccccc1 + [H] | 79.7
cyclopropyl: COC(=O)C(NC(=O)c1ccccc1)C1CC1 | COC(=O)[C](NC(=O)c1ccccc1)C1CC1 + [H] | 85.6
cyano: COC(=O)C(C#N)NC(=O)c1ccccc1 | COC(=O)[C](C#N)NC(=O)c1ccccc1 + [H] | 79.8
dimethylamino: COC(=O)C(NC(=O)c1ccccc1)N(C)C | COC(=O)[C](NC(=O)c1ccccc1)N(C)C + [H] | 82.4
acetoxy: COC(=O)C(NC(=O)c1ccccc1)OC(C)=O | COC(=O)[C](NC(=O)c1ccccc1)OC(C)=O + [H] | 88.8
isopropyl: COC(=O)C(NC(=O)c1ccccc1)C(C)C | COC(=O)[C](NC(=O)c1ccccc1)C(C)C + [H] | 88.6
methoxycarbonyl: COC(=O)C(NC(=O)c1ccccc1)C(=O)OC | COC(=O)[C](NC(=O)c1ccccc1)C(=O)OC + [H] | 87.0
methylsulfonyl: COC(=O)C(NC(=O)c1ccccc1)S(C)(=O)=O | COC(=O)[C](NC(=O)c1ccccc1)S(C)(=O)=O + [H] | 91.2
trifluoromethyl: COC(=O)C(NC(=O)c1ccccc1)C(F)(F)F | COC(=O)[C](NC(=O)c1ccccc1)C(F)(F)F + [H] | 94.4
chloro: COC(=O)C(Cl)NC(=O)c1ccccc1 | COC(=O)[C](Cl)NC(=O)c1ccccc1 + [H] | 89.2
mercapto: COC(=O)C(S)NC(=O)c1ccccc1 | COC(=O)[C](S)NC(=O)c1ccccc1 + [H] | 80.6
nitro: COC(=O)C(NC(=O)c1ccccc1)[N+](=O)[O-] | COC(=O)[C](NC(=O)c1ccccc1)[N+](=O)[O-] + [H] | 91.3
carbamoyl: COC(=O)C(NC(=O)c1ccccc1)C(N)=O | COC(=O)[C](NC(=O)c1ccccc1)C(N)=O + [H] | 84.2
aminomethyl: COC(=O)C(CN)NC(=O)c1ccccc1 | COC(=O)[C](CN)NC(=O)c1ccccc1 + [H] | 85.0
acetyl: COC(=O)C(NC(=O)c1ccccc1)C(C)=O | COC(=O)[C](NC(=O)c1ccccc1)C(C)=O + [H] | 83.0
tert-butyl: COC(=O)C(NC(=O)c1ccccc1)C(C)(C)C | COC(=O)[C](NC(=O)c1ccccc1)C(C)(C)C + [H] | 92.7
methylthio: COC(=O)C(NC(=O)c1ccccc1)SC | COC(=O)[C](NC(=O)c1ccccc1)SC + [H] | 83.4

propargyl: C#CCCC(CN)CO | C#CCCC([CH]O)CN + [H] | 93.4
4-methylphenyl: Cc1ccc(CC(CN)CO)cc1 | Cc1ccc(CC([CH]O)CN)cc1 + [H] | 92.9
chloromethyl: NCC(CO)CCCl | NCC([CH]O)CCCl + [H] | 93.2
ethyl: CCCC(CN)CO | CCCC([CH]O)CN + [H] | 93.4
isopropyl: CC(C)CC(CN)CO | CC(C)CC([CH]O)CN + [H] | 93.5
methoxymethyl: COCCC(CN)CO | COCCC([CH]O)CN + [H] | 93.0
H: CC(CN)CO | CC([CH]O)CN + [H] | 92.9
dimethylamino: CN(C)CC(CN)CO | CN(C)CC([CH]O)CN + [H] | 93.3
dimethylphosphino: CP(C)CC(CN)CO | CP(C)CC([CH]O)CN + [H] | 93.3